## Computed electron affinities of radicals (gas phase, 298.15 K, ±0.02 eV)

| radical | anion | electron affinity (eV) |
| --- | --- | --- |
| N#C[CH]OP(=O)(O)OP(=O)(O)O | N#C[CH-]OP(=O)(O)OP(=O)(O)O | 2.750 |
| NCCOP([O])(=O)OP(=O)(O)O | NCCOP(=O)([O-])OP(=O)(O)O | 4.861 |
| NCCOP(=O)(O)OP([O])(=O)O | NCCOP(=O)(O)OP(=O)([O-])O | 4.926 |
| NCOP(=O)(O)OP([O])(=O)O | NCOP(=O)(O)OP(=O)([O-])O | 4.937 |
| [O]P(=O)(O)OP(=O)(O)OCC1CC1 | O=P([O-])(O)OP(=O)(O)OCC1CC1 | 5.278 |
| NCOP([O])(=O)OP(=O)(O)O | NCOP(=O)([O-])OP(=O)(O)O | 5.366 |
| [O]P(=O)(O)OP(=O)(O)OCCC(=O)O | O=C(O)CCOP(=O)(O)OP(=O)([O-])O | 5.416 |
| [O]P(=O)(OCC1CC1)OP(=O)(O)O | O=P(O)(O)OP(=O)([O-])OCC1CC1 | 5.421 |
| [O]P(=O)(OCC=O)OP(=O)(O)O | O=CCOP(=O)([O-])OP(=O)(O)O | 5.536 |
| N#CCOP(=O)(O)OP([O])(=O)O | N#CCOP(=O)(O)OP(=O)([O-])O | 5.647 |
| NC(=O)COP(=O)(O)OP([O])(=O)O | NC(=O)COP(=O)(O)OP(=O)([O-])O | 5.678 |
| [O]P(=O)(O)OP(=O)(O)OCC=O | O=CCOP(=O)(O)OP(=O)([O-])O | 5.686 |
| NC(=O)COP([O])(=O)OP(=O)(O)O | NC(=O)COP(=O)([O-])OP(=O)(O)O | 5.689 |
| [O]P(=O)(O)OP(=O)(O)OCC(F)(F)F | O=P([O-])(O)OP(=O)(O)OCC(F)(F)F | 5.706 |
| N#CCOP([O])(=O)OP(=O)(O)O | N#CCOP(=O)([O-])OP(=O)(O)O | 5.775 |
| [O]P(=O)(OCCC(=O)O)OP(=O)(O)O | O=C(O)CCOP(=O)([O-])OP(=O)(O)O | 5.790 |
| [O]P(=O)(OCC(F)(F)F)OP(=O)(O)O | O=P(O)(O)OP(=O)([O-])OCC(F)(F)F | 5.801 |